Torsional profiles of C=C(C)c1cnco1 (computed, isolated molecules, the rest relaxed at each angle, atoms numbered as in the SMILES, hydrogens last, ±0.1 kcal/mol)

| C1-C2-C4-C5 angle (degrees) | energy (kcal/mol) |
| --- | --- |
| 0 | 1.8 |
| 30 | 1.9 |
| 60 | 3.2 |
| 90 | 5.2 |
| 120 | 4.4 |
| 150 | 1.3 |
| 180 | 0.0 |
| 210 | 1.3 |
| 240 | 4.4 |
| 270 | 5.2 |
| 300 | 3.2 |
| 330 | 1.9 |